Calculated geometry (gas phase, Å, at the energy minimum)

18
C5H9N3O
H -2.0652 0.0814 0.7439
H -0.0099 0.8576 2.0197
H -1.8872 -0.9367 -0.6923
C -1.4677 -0.7053 0.2862
H -1.5356 -1.5973 0.9079
N -0.2806 2.9764 -1.3405
O -0.5744 2.0312 -0.3157
N 0.7268 1.0978 -1.8017
C 0.5589 0.0550 1.5532
C 0.8212 -1.4006 -0.4734
H 0.4988 -0.8268 2.1901
H 1.8650 -1.1103 -0.5743
H 1.6027 0.3603 1.4881
C 0.0790 0.9368 -0.6887
C 0.0010 -0.2867 0.1682
H 0.4432 -1.6468 -1.4637
H 0.7638 -2.2891 0.1547
N 0.4605 2.4031 -2.1617
SMILES: CC(C)(C)c1nnno1

38
C11H19N3O4S
H 6.2031 0.0900 -0.5029
C 2.4979 -0.9277 1.1013
H -3.9621 1.2823 -1.3480
H 4.6130 -1.2283 1.1801
C -0.5423 -0.5449 -1.0111
H -4.0625 -1.7570 1.7081
H -4.7342 -2.0910 0.1138
H 4.0849 0.3480 1.7776
N 5.4891 0.8055 -0.5432
O 1.5377 0.1171 0.8697
H 3.1912 1.6830 -1.6256
H 2.3345 -1.7376 0.3889
H -3.0481 0.5236 2.2122
C 4.1686 0.2163 -0.3671
C -3.5727 0.9316 1.3482
H 3.3380 2.1398 0.0669
H -5.5512 -0.9525 1.1929
C -4.5279 0.4583 -0.9163
H -5.4979 0.8335 -0.5902
C -3.7867 -0.1444 0.2804
H -4.5396 1.3094 1.6800
H 1.0263 1.6984 -0.2444
O 1.7594 -1.2998 -1.9154
H 5.6848 1.4569 0.2079
O 0.7927 0.8233 -2.7883
H -4.6921 -0.2921 -1.6895
C -2.4419 -0.6073 -0.1919
C 1.7056 0.8477 -0.3061
H 4.0530 -0.5564 -1.1288
H -2.9925 1.7623 0.9501
S 1.0357 -0.0828 -1.7139
O -0.7441 -1.8135 -0.6743
C -4.5784 -1.3124 0.8586
C 3.1280 1.3036 -0.6057
C 3.9167 -0.4065 1.0033
H 2.2667 -1.2866 2.1003
N -2.0355 -1.8468 -0.1247
N -1.5173 0.2570 -0.7528
SMILES: CC(C)(C)c1noc(S(=O)(=O)[C@@H]2C[C@@H](N)CCO2)n1